Conformers of N[C@H](COc1ccccc1)[C@@H]1CO1 (computed, gas phase, atoms numbered as in the SMILES, hydrogens last, ±0.4 kJ/mol)

{"conformer": "1", "shape": "H14-N1-C2-C3 -54°; N1-C2-C3-O4 63°; C2-C3-O4-C5 -177°; C3-O4-C5-C6 178°; N1-C2-C11-C12 -97°", "energy_above_the_lowest_kj_per_mol": 0.00}
{"conformer": "2", "shape": "H14-N1-C2-C3 57°; N1-C2-C3-O4 -61°; C2-C3-O4-C5 179°; C3-O4-C5-C6 -178°; N1-C2-C11-C12 -94°", "energy_above_the_lowest_kj_per_mol": 0.45}
{"conformer": "3", "shape": "H14-N1-C2-C3 -73°; N1-C2-C3-O4 176°; C2-C3-O4-C5 179°; C3-O4-C5-C6 0°; N1-C2-C11-C12 31°", "energy_above_the_lowest_kj_per_mol": 0.97}
{"conformer": "4", "shape": "H14-N1-C2-C3 65°; N1-C2-C3-O4 164°; C2-C3-O4-C5 -179°; C3-O4-C5-C6 -1°; N1-C2-C11-C12 139°", "energy_above_the_lowest_kj_per_mol": 4.30}
{"conformer": "5", "shape": "H14-N1-C2-C3 61°; N1-C2-C3-O4 59°; C2-C3-O4-C5 -177°; C3-O4-C5-C6 178°; N1-C2-C11-C12 -97°", "energy_above_the_lowest_kj_per_mol": 4.49}